Calculated enthalpies of homolysis (gas phase, 298.15 K, ±1.9 kJ/mol):

**NCc1cnc(F)cn1**

bond: radicals formed; enthalpy of homolysis (kJ/mol)
C-N: [NH2] (amino radical) + [CH2]c1cnc(F)cn1; 309
C-H: N[CH]c1cnc(F)cn1 + [H] (hydrogen atom); 317
C-C: [CH2]N + Fc1cn[c]cn1; 391
N-H: [NH]Cc1cnc(F)cn1 + [H] (hydrogen atom); 415
C-H: NCc1cnc(F)[c]n1 + [H] (hydrogen atom); 451
C-H: NCc1[c]nc(F)cn1 + [H] (hydrogen atom); 452
C-F: NCc1cn[c]cn1 + [F] (fluorine atom); 520

**C1OCC(C2CC2)O1**

C-H: C1OC[C](C2CC2)O1 + [H] (hydrogen atom); 391
C-H: [CH]1OCC(C2CC2)O1 + [H] (hydrogen atom); 391
C-H: [CH]1OCOC1C1CC1 + [H] (hydrogen atom); 402
C-C: [CH]1COCO1 + [CH]1CC1; 402
C-H: C1OCC([C]2CC2)O1 + [H] (hydrogen atom); 449
C-H: [CH]1CC1C1COCO1 + [H] (hydrogen atom); 455

**NCC1COC(F)C1**

C-C: [CH2]N + FC1C[CH]CO1; 339
C-N: [NH2] (amino radical) + [CH2]C1COC(F)C1; 359
C-H: N[CH]C1COC(F)C1 + [H] (hydrogen atom); 385
C-H: NCC1[CH]OC(F)C1 + [H] (hydrogen atom); 401
C-H: NC[C]1COC(F)C1 + [H] (hydrogen atom); 407
N-H: [NH]CC1COC(F)C1 + [H] (hydrogen atom); 417
C-H: NCC1[CH]C(F)OC1 + [H] (hydrogen atom); 418
C-H: NCC1CO[C](F)C1 + [H] (hydrogen atom); 420
C-F: NCC1C[CH]OC1 + [F] (fluorine atom); 493